Relaxed molecules: calculated positions (Å); atoms in the order of the SMILES, hydrogens last

# C=C[C@H](OC(=O)CCC(C)=O)c1ccco1

C1: at (-0.049, 2.011, -3.415)
C2: at (-0.889, 1.403, -2.582)
C3: at (-0.584, 1.209, -1.132)
O4: at (-0.605, -0.225, -0.898)
C5: at (0.131, -0.651, 0.140)
O6: at (0.799, 0.072, 0.838)
C7: at (-0.007, -2.138, 0.326)
C8: at (1.062, -2.667, 1.259)
C9: at (2.450, -2.542, 0.664)
C10: at (3.601, -2.710, 1.617)
O11: at (2.613, -2.319, -0.514)
C12: at (-1.560, 1.879, -0.236)
C13: at (-1.415, 2.600, 0.904)
C14: at (-2.736, 2.963, 1.319)
C15: at (-3.576, 2.428, 0.400)
O16: at (-2.880, 1.764, -0.559)
H17: at (0.909, 2.383, -3.072)
H18: at (-0.296, 2.157, -4.455)
H19: at (-1.847, 1.033, -2.925)
H20: at (0.411, 1.579, -0.893)
H21: at (-1.004, -2.326, 0.727)
H22: at (0.049, -2.612, -0.651)
H23: at (1.041, -2.141, 2.214)
H24: at (0.893, -3.724, 1.477)
H25: at (3.437, -3.559, 2.280)
H26: at (3.665, -1.817, 2.239)
H27: at (4.528, -2.832, 1.065)
H28: at (-0.482, 2.821, 1.391)
H29: at (-3.020, 3.536, 2.183)
H30: at (-4.644, 2.430, 0.289)

Bonds of each atom but hydrogen, with their lengths:
C1: C2 1.330, H17 1.083, H18 1.079
C2: C1 1.330, C3 1.494, H19 1.083
C3: C2 1.494, O4 1.453, C12 1.485, H20 1.088
O4: C3 1.453, C5 1.342
C5: O4 1.342, O6 1.207, C7 1.505
O6: C5 1.207
C7: C5 1.505, C8 1.514, H21 1.091, H22 1.087
C8: C7 1.514, C9 1.515, H23 1.090, H24 1.092
C9: C8 1.515, C10 1.504, O11 1.210
C10: C9 1.504, H25 1.090, H26 1.090, H27 1.086
O11: C9 1.210
C12: C3 1.485, C13 1.357, O16 1.364
C13: C12 1.357, C14 1.431, H28 1.075
C14: C13 1.431, C15 1.355, H29 1.075
C15: C14 1.355, O16 1.358, H30 1.074
O16: C12 1.364, C15 1.358

Angles: C1–C2–C3 123°, C2–C3–O4 106°, C2–C3–C12 113°, O4–C3–C12 110°, C3–O4–C5 115°, O4–C5–O6 124°, O4–C5–C7 111°, O6–C5–C7 125°, C5–C7–C8 111°, C7–C8–C9 112°, C8–C9–C10 116°, C8–C9–O11 121°, C10–C9–O11 122°, C3–C12–C13 133°, C3–C12–O16 117°, C13–C12–O16 110°, C12–C13–C14 106°, C13–C14–C15 106°, C14–C15–O16 111°, C12–O16–C15 107°

# CN(C)[C@H]1C[C@@H]1/C=C/CF

C1: at (2.206, -1.272, 0.256)
N2: at (1.322, -1.288, -0.898)
C3: at (2.088, -1.349, -2.132)
C4: at (0.465, -0.143, -0.888)
C5: at (-0.848, -0.253, -1.588)
C6: at (-0.797, -0.229, -0.074)
C7: at (-1.281, 0.957, 0.648)
C8: at (-1.905, 0.913, 1.824)
C9: at (-2.394, 2.111, 2.563)
F10: at (-2.108, 3.278, 1.875)
H11: at (1.613, -1.236, 1.168)
H12: at (2.884, -0.406, 0.248)
H13: at (2.810, -2.178, 0.267)
H14: at (1.406, -1.368, -2.980)
H15: at (2.688, -2.256, -2.144)
H16: at (2.761, -0.487, -2.248)
H17: at (0.956, 0.832, -0.910)
H18: at (-1.239, 0.622, -2.087)
H19: at (-1.071, -1.202, -2.051)
H20: at (-0.955, -1.184, 0.409)
H21: at (-1.112, 1.922, 0.183)
H22: at (-2.091, -0.040, 2.311)
H23: at (-1.922, 2.186, 3.545)
H24: at (-3.475, 2.071, 2.704)

Bonds of each atom but hydrogen, with their lengths:
C1: N2 1.454, H11 1.088, H12 1.100, H13 1.089
N2: C1 1.454, C3 1.454, C4 1.430
C3: N2 1.454, H14 1.088, H15 1.088, H16 1.100
C4: N2 1.430, C5 1.492, C6 1.504, H17 1.092
C5: C4 1.492, C6 1.515, H18 1.081, H19 1.079
C6: C4 1.504, C5 1.515, C7 1.470, H20 1.082
C7: C6 1.470, C8 1.332, H21 1.084
C8: C7 1.332, C9 1.490, H22 1.086
C9: C8 1.490, F10 1.385, H23 1.092, H24 1.091
F10: C9 1.385

Angles: C1–N2–C3 111°, C1–N2–C4 110°, C3–N2–C4 111°, N2–C4–C5 118°, N2–C4–C6 117°, C5–C4–C6 61°, C4–C5–C6 60°, C4–C6–C5 59°, C4–C6–C7 120°, C5–C6–C7 119°, C6–C7–C8 124°, C7–C8–C9 124°, C8–C9–F10 111°

# COC(CC(=O)O)(OC)c1ccc(C)cc1

C1: at (-0.829, 2.472, 2.024)
O2: at (-0.083, 1.409, 1.446)
C3: at (-0.673, 0.752, 0.365)
C4: at (-1.107, 1.692, -0.771)
C5: at (-2.308, 2.607, -0.577)
O6: at (-2.319, 3.741, -0.972)
O7: at (-3.389, 2.059, -0.004)
O8: at (-1.851, 0.057, 0.765)
C9: at (-1.676, -0.819, 1.876)
C10: at (0.366, -0.220, -0.168)
C11: at (-0.042, -1.287, -0.968)
C12: at (0.892, -2.164, -1.502)
C13: at (2.255, -1.996, -1.260)
C14: at (3.266, -2.958, -1.816)
C15: at (2.654, -0.922, -0.467)
C16: at (1.724, -0.043, 0.076)
H17: at (-1.847, 2.166, 2.264)
H18: at (-0.309, 2.736, 2.939)
H19: at (-0.859, 3.342, 1.369)
H20: at (-1.341, 1.063, -1.632)
H21: at (-0.258, 2.314, -1.044)
H22: at (-3.136, 1.178, 0.326)
H23: at (-2.623, -1.334, 2.005)
H24: at (-1.429, -0.261, 2.777)
H25: at (-0.888, -1.543, 1.673)
H26: at (-1.096, -1.435, -1.164)
H27: at (0.558, -2.988, -2.119)
H28: at (3.559, -3.689, -1.062)
H29: at (4.167, -2.437, -2.135)
H30: at (2.865, -3.501, -2.669)
H31: at (3.707, -0.768, -0.272)
H32: at (2.049, 0.781, 0.694)

Bonds of each atom but hydrogen, with their lengths:
C1: O2 1.421, H17 1.090, H18 1.085, H19 1.089
O2: C1 1.421, C3 1.396
C3: O2 1.396, C4 1.537, O8 1.425, C10 1.519
C4: C3 1.537, C5 1.522, H20 1.092, H21 1.087
C5: C4 1.522, O6 1.201, O7 1.341
O6: C5 1.201
O7: C5 1.341, H22 0.974
O8: C3 1.425, C9 1.426
C9: O8 1.426, H23 1.086, H24 1.088, H25 1.089
C10: C3 1.519, C11 1.395, C16 1.391
C11: C10 1.395, C12 1.388, H26 1.082
C12: C11 1.388, C13 1.394, H27 1.082
C13: C12 1.394, C14 1.502, C15 1.393
C14: C13 1.502, H28 1.090, H29 1.089, H30 1.088
C15: C13 1.393, C16 1.390, H31 1.082
C16: C10 1.391, C15 1.390, H32 1.080

Angles: C1–O2–C3 116°, O2–C3–C4 114°, O2–C3–O8 111°, O2–C3–C10 106°, C4–C3–O8 106°, C4–C3–C10 109°, O8–C3–C10 111°, C3–C4–C5 120°, C4–C5–O6 122°, C4–C5–O7 116°, O6–C5–O7 121°, C3–O8–C9 115°, C3–C10–C11 119°, C3–C10–C16 122°, C11–C10–C16 119°, C10–C11–C12 120°, C11–C12–C13 121°, C12–C13–C14 121°, C12–C13–C15 118°, C14–C13–C15 121°, C13–C15–C16 121°, C10–C16–C15 120°